**Geometry, calculated (gas phase, Å, at the energy minimum)**

**CN(C)/C=C\C=C/Oc1ccccc1, C12H15NO**

Rotational constants (GHz): 2.646, 0.219, 0.209

29
CN(C)/C=C\C=C/Oc1ccccc1 C12H15NO
C 3.018 -2.099 1.386
N 2.668 -1.191 2.453
C 3.020 -1.673 3.774
C 1.514 -0.438 2.380
C 0.593 -0.272 1.402
C 0.436 -0.919 0.114
C -0.532 -0.604 -0.756
O -1.491 0.328 -0.450
C -2.014 1.054 -1.487
C -3.291 1.575 -1.295
C -3.872 2.345 -2.291
C -3.190 2.595 -3.479
C -1.915 2.074 -3.657
C -1.315 1.306 -2.662
H 3.045 -1.565 0.440
H 2.322 -2.943 1.302
H 4.013 -2.494 1.582
H 4.082 -1.910 3.803
H 2.456 -2.571 4.054
H 2.818 -0.899 4.510
H 1.369 0.155 3.275
H -0.156 0.475 1.625
H 1.081 -1.726 -0.193
H -0.656 -1.102 -1.708
H -3.807 1.363 -0.369
H -4.865 2.746 -2.141
H -3.647 3.192 -4.255
H -1.372 2.272 -4.570
H -0.312 0.927 -2.789

**CN(C)/C=C\C=C\Oc1ccccc1, C12H15NO**

Rotational constants (GHz): 2.566, 0.210, 0.202

29
CN(C)/C=C\C=C\Oc1ccccc1 C12H15NO
C 0.161 4.380 2.738
N 0.404 2.959 2.589
C -0.710 2.126 2.971
C 1.216 2.602 1.530
C 1.247 1.504 0.740
C 0.358 0.362 0.643
C 0.625 -0.659 -0.178
O -0.178 -1.772 -0.199
C -0.302 -2.427 -1.396
C -0.155 -1.790 -2.623
C -0.317 -2.528 -3.794
C -0.631 -3.879 -3.743
C -0.786 -4.500 -2.505
C -0.621 -3.780 -1.331
H -0.158 4.588 3.758
H -0.610 4.748 2.051
H 1.081 4.928 2.546
H -1.512 2.114 2.223
H -0.369 1.109 3.141
H -1.120 2.508 3.904
H 1.992 3.337 1.355
H 2.090 1.481 0.060
H -0.552 0.304 1.219
H 1.502 -0.705 -0.814
H 0.062 -0.733 -2.665
H -0.204 -2.034 -4.749
H -0.756 -4.444 -4.655
H -1.029 -5.552 -2.454
H -0.728 -4.245 -0.362

**CN(C)[C@H]1CCc2c(Cl)cccc2C1, C12H16ClN**

Rotational constants (GHz): 0.960, 0.455, 0.365

30
CN(C)[C@H]1CCc2c(Cl)cccc2C1 C12H16ClN
C 1.353 1.851 -1.378
N 0.011 1.428 -1.015
C -0.957 2.263 -1.707
C -0.207 1.457 0.431
C -1.580 0.890 0.787
C -1.753 -0.515 0.221
C -0.544 -1.389 0.430
C -0.596 -2.757 0.158
Cl -2.079 -3.454 -0.425
C 0.495 -3.598 0.320
C 1.696 -3.058 0.760
C 1.783 -1.699 1.023
C 0.679 -0.862 0.866
C 0.811 0.607 1.182
H 1.425 1.901 -2.463
H 2.093 1.134 -1.033
H 1.606 2.844 -0.972
H -0.934 3.308 -1.357
H -1.965 1.879 -1.573
H -0.737 2.256 -2.772
H -0.134 2.496 0.800
H -2.388 1.531 0.441
H -1.652 0.863 1.877
H -2.625 -0.991 0.669
H -1.949 -0.463 -0.852
H 0.398 -4.650 0.097
H 2.559 -3.696 0.886
H 2.721 -1.272 1.354
H 0.636 0.764 2.250
H 1.833 0.931 0.994

**CC(C)C[P@H]Cc1ccccc1, C11H17P**

Rotational constants (GHz): 1.302, 0.512, 0.410

29
CC(C)C[P@H]Cc1ccccc1 C11H17P
C -0.649 1.652 3.018
C -0.806 0.733 1.812
C -1.902 -0.296 2.058
C 0.510 0.027 1.469
P 1.787 1.175 0.785
C 1.151 1.428 -0.949
C 0.730 0.188 -1.676
C 1.683 -0.650 -2.258
C 1.304 -1.822 -2.901
C -0.039 -2.179 -2.970
C -0.997 -1.353 -2.396
C -0.613 -0.178 -1.757
H 0.139 2.388 2.865
H -0.395 1.066 3.904
H -1.578 2.185 3.224
H -1.106 1.344 0.954
H -2.852 0.188 2.287
H -2.044 -0.936 1.187
H -1.639 -0.934 2.904
H 0.328 -0.786 0.764
H 0.929 -0.415 2.377
H 2.740 0.183 0.456
H 1.953 1.940 -1.483
H 0.321 2.134 -0.883
H 2.731 -0.380 -2.206
H 2.056 -2.455 -3.351
H -0.335 -3.091 -3.470
H -2.044 -1.618 -2.447
H -1.366 0.464 -1.316

**CC(=O)Oc1ccc(-c2ccc(Cl)cc2)s1, C12H9ClO2S**

Rotational constants (GHz): 2.157, 0.143, 0.135

25
CC(=O)Oc1ccc(-c2ccc(Cl)cc2)s1 C12H9ClO2S
C -2.095 -2.604 4.420
C -1.745 -1.332 3.713
O -1.903 -0.221 4.126
O -1.210 -1.628 2.491
C -0.809 -0.636 1.633
C -0.895 0.725 1.674
C -0.327 1.302 0.502
C 0.170 0.392 -0.389
C 0.811 0.637 -1.682
C 0.507 1.793 -2.408
C 1.114 2.051 -3.629
C 2.025 1.137 -4.142
Cl 2.775 1.447 -5.671
C 2.338 -0.024 -3.448
C 1.733 -0.264 -2.221
S -0.056 -1.220 0.197
H -2.841 -3.147 3.842
H -2.483 -2.370 5.404
H -1.213 -3.236 4.499
H -1.323 1.279 2.488
H -0.270 2.368 0.342
H -0.225 2.489 -2.023
H 0.875 2.943 -4.188
H 3.051 -0.722 -3.859
H 1.996 -1.158 -1.671

**CC(C)[C@H]1C(=O)NC(=O)[C@@H]1N(C)C, C9H16N2O2**

Rotational constants (GHz): 1.002, 0.723, 0.546

29
CC(C)[C@H]1C(=O)NC(=O)[C@@H]1N(C)C C9H16N2O2
C -1.623 0.364 1.989
C -0.353 -0.474 1.937
C -0.677 -1.959 1.807
C 0.573 0.024 0.820
C 1.877 -0.752 0.804
O 2.621 -0.959 1.729
N 2.082 -1.209 -0.488
C 1.079 -0.877 -1.380
O 1.080 -1.155 -2.554
C 0.018 -0.082 -0.607
N -0.309 1.206 -1.198
C 0.867 1.979 -1.570
C -1.219 1.087 -2.330
H -2.255 0.048 2.819
H -1.396 1.422 2.113
H -2.202 0.258 1.070
H 0.200 -0.334 2.868
H -1.239 -2.172 0.897
H 0.227 -2.569 1.803
H -1.289 -2.282 2.648
H 0.821 1.067 1.029
H 2.896 -1.742 -0.753
H -0.893 -0.683 -0.619
H 1.410 1.544 -2.419
H 1.551 2.061 -0.726
H 0.553 2.985 -1.844
H -2.117 0.556 -2.017
H -0.776 0.558 -3.181
H -1.507 2.087 -2.649